Conformers (calculated, isolated molecules, atoms numbered as in the SMILES, hydrogens last, ±0.4 kJ/mol)

CC(C)[C@@]12C[C@H]3CCC[C@@H]3C[C@@H]1COCO2:

conformer: shape | energy above the lowest (kJ/mol)
- 1: C1-C2-C4-C5 -65°; C2 on C4 equatorial; O16 on C4 axial; C7 on C6 equatorial; C9 on C10 equatorial; C13 on C12 equatorial; C2 on C4 axial; C5 on C4 equatorial; C11 on C12 axial | 0.0
- 2: C1-C2-C4-C5 56° | 18.9
- 3: C1-C2-C4-C5 78°; C2 on C4 equatorial; O16 on C4 axial; C7 on C6 equatorial; C9 on C10 equatorial; C13 on C12 equatorial; C2 on C4 axial; C5 on C4 equatorial; C11 on C12 axial | 19.8
- 4: C1-C2-C4-C5 -84°; C2 on C4 equatorial; O16 on C4 axial; C7 on C6 equatorial; C9 on C10 equatorial; C13 on C12 equatorial; C2 on C4 axial; C5 on C4 equatorial; C11 on C12 axial | 24.6
- 5: C1-C2-C4-C5 61° | 29.2

CC(C)[C@@]12C[C@H]3CCC[C@@H]3C[C@H]1COCO2:

conformer: shape; energy above the lowest (kJ/mol)
- 1: C1-C2-C4-C5 65°; 0.0
- 2: C1-C2-C4-C5 -155°; 6.1
- 3: C1-C2-C4-C5 -64°; 11.4
- 4: C1-C2-C4-C5 -64°; 27.1
- 5: C1-C2-C4-C5 -42°; 32.3

c1ccc([C@@H]2CCNC2)cc1:

- 1: C3-C4-C5-C6 66°; 0.0
- 2: C3-C4-C5-C6 -126°; 1.4
- 3: C3-C4-C5-C6 136°; 6.2

CC(=O)NCC(=O)OC[C@@H]1CO1:

conformer: shape | energy above the lowest (kJ/mol)
- 1: C1-C2-N4-C5 -179°; C2-N4-C5-C6 173°; N4-C5-C6-O7 3°; C5-C6-O8-C9 -171°; C6-O8-C9-C10 93° | 0.0
- 2: C1-C2-N4-C5 -179°; C2-N4-C5-C6 176°; N4-C5-C6-O7 0°; C5-C6-O8-C9 -179°; C6-O8-C9-C10 -78° | 0.1
- 3: C1-C2-N4-C5 179°; C2-N4-C5-C6 -176°; N4-C5-C6-O7 0°; C5-C6-O8-C9 180°; C6-O8-C9-C10 -178° | 0.8
- 4: C1-C2-N4-C5 -177°; C2-N4-C5-C6 171°; N4-C5-C6-O7 1°; C5-C6-O8-C9 -179°; C6-O8-C9-C10 175° | 1.5
- 5: C1-C2-N4-C5 167°; C2-N4-C5-C6 -74°; N4-C5-C6-O7 -16°; C5-C6-O8-C9 179°; C6-O8-C9-C10 176° | 4.1

C=CO[C@@H](C#N)/C=C/c1ccc(OC)cc1:

- 1: C1-C2-O3-C4 -2°; C2-O3-C4-C5 71°; O3-C4-C7-C8 120°; C7-C8-C9-C10 1°; C11-C12-O13-C14 -179° | 0.0
- 2: C1-C2-O3-C4 -3°; C2-O3-C4-C5 72°; O3-C4-C7-C8 121°; C7-C8-C9-C10 -6°; C11-C12-O13-C14 0° | 0.6
- 3: C1-C2-O3-C4 -2°; C2-O3-C4-C5 71°; O3-C4-C7-C8 121°; C7-C8-C9-C10 3°; C11-C12-O13-C14 0° | 0.7
- 4: C1-C2-O3-C4 1°; C2-O3-C4-C5 160°; O3-C4-C7-C8 128°; C7-C8-C9-C10 167°; C11-C12-O13-C14 0° | 4.5
- 5: C1-C2-O3-C4 2°; C2-O3-C4-C5 160°; O3-C4-C7-C8 130°; C7-C8-C9-C10 172°; C11-C12-O13-C14 179° | 4.9

C=CC[C@@H](Br)CCc1ccc(C(F)(F)F)cc1:

- 1: C1-C2-C3-C4 118°; C2-C3-C4-Br5 169°; C3-C4-C6-C7 174°; C4-C6-C7-C8 -58°; C6-C7-C8-C9 105° | 0.0
- 2: C1-C2-C3-C4 -120°; C2-C3-C4-Br5 -67°; C3-C4-C6-C7 173°; C4-C6-C7-C8 -58°; C6-C7-C8-C9 101° | 0.8
- 3: C1-C2-C3-C4 113°; C2-C3-C4-Br5 63°; C3-C4-C6-C7 176°; C4-C6-C7-C8 -58°; C6-C7-C8-C9 102° | 0.8
- 4: C1-C2-C3-C4 113°; C2-C3-C4-Br5 63°; C3-C4-C6-C7 176°; C4-C6-C7-C8 -58°; C6-C7-C8-C9 101° | 1.0
- 5: C1-C2-C3-C4 119°; C2-C3-C4-Br5 170°; C3-C4-C6-C7 173°; C4-C6-C7-C8 -179°; C6-C7-C8-C9 88° | 4.5